Enthalpies of isomers, calculated (gas phase, 298.15 K)

C6H10N2 (±0.4 kcal/mol)

isomer: enthalpy above the lowest of these (kcal/mol)
C#CN1CC[C@@H](N)C1: 57.6
C/C(=C\CC#N)CN: 23.2
CCCC(=N)CC#N: 14.9
CC#CC/C(N)=N/C: 43.3
CC(C)c1ncc[nH]1: 0.0
C#C[C@@H]1CCN(N)C1: 71.4

C6H11FN2OS (±0.2 kcal/mol)

NC(=O)[C@@H]1SCC[C@H](F)[C@H]1N: 0.7
NC(=O)[C@@H]1SCC[C@@H](F)[C@H]1N: 0.3
NC(=O)[C@@H]1SCC[C@@H](F)[C@@H]1N: 0.0
NC(=O)[C@@H]1SCC[C@H](F)[C@@H]1N: 1.1

C11H11N3O2 (±0.7 kcal/mol)

c1ccc(O[C@@H]2CNc3ncoc3C2)nc1: 0.0
CC(=O)c1c(CCO)ccc2cnnnc12: 25.9

C11H14O2 (±0.2 kcal/mol)

C#CC/C=C\CO[C@@H](C=C)C(C)=O: 1.6
C#CC/C=C/CO[C@@H](C=C)C(C)=O: 0.0

C7H3F3N2O2 (±0.6 kcal/mol)

FC(F)(F)Oc1cccc2nonc12: 48.0
FC(F)(F)Oc1ccc2nonc2c1: 45.2
FC(F)(F)Oc1cnc2ccoc2n1: 0.0

C7H11NO2 (±0.2 kcal/mol)

CO/C=C/[C@@H]1C[C@H]1C(N)=O: 0.0
CO/C=C\[C@@H]1C[C@@H]1C(N)=O: 1.4
CO/C=C\[C@@H]1C[C@H]1C(N)=O: 1.8
CO/C=C/[C@@H]1C[C@@H]1C(N)=O: 0.0